Computed enthalpies of isomers (gas phase, 298.15 K)

**C8H14O3Si (±2 kJ/mol)**

isomer: relative enthalpy (kJ/mol)
C[Si](C)(C)CC(=O)/C=C(\O)C=O: 0
C[Si](C)(C)CC(=O)C(=O)CC=O: 11
C[Si](C)(C)/C(O)=C/C(=O)CC=O: 26
C[Si](C)(C)COC(=O)/C=C/C=O: 44
O=C(C[SiH3])OC(=O)CC1CCC1: 122

**C8H12 (±1.5 kJ/mol)**

C=CCC1=CCCC1: 0
C#CC(C)(C)CC=C: 110
C#CC[C@@H](C)CC=C: 115

**C11H20O2 (±1 kJ/mol)**

COC(=O)[C@@H]1CC[C@H](C(C)(C)C)C1: 0
COC(=O)[C@@H]1CC[C@@H](C(C)(C)C)C1: 1

**C8H16BrNSi (±0.9 kJ/mol)**

C=C[C@@H](N/C=C\Br)[Si](C)(C)C: 0
C=C[C@@H](N/C=C/Br)[Si](C)(C)C: 15

**C7H9NO3 (±2 kJ/mol)**

NC(=O)[C@@H]1CCC=C1C(=O)O: 0
NC(=O)C1=CCC[C@@H]1C(=O)O: 5
CC(=O)NC1=C[C@@H](C(=O)O)C1: 118
CC(=O)O[C@@H]1C=C(C(N)=O)C1: 147
CC(=O)C[C@@H]1C=C([N+](=O)[O-])C1: 491

**C10H17NO3 (±1 kJ/mol)**

COC(=O)CO[C@@H]1C[C@H]2CCCN[C@H]21: 0
COC(=O)CO[C@@H]1C[C@@H]2CCCN[C@@H]21: 2
COC(=O)CO[C@@H]1C[C@@H]2CCCN[C@H]21: 28
COC(=O)CO[C@@H]1C[C@H]2CCCN[C@@H]21: 39

**C6H7NO2 (±0.8 kJ/mol)**

C=C/C=C(/C=O)C(N)=O: 0
C=C/C=C(\C=O)C(N)=O: 5

**C6H11NO2 (±1.7 kJ/mol)**

CCC(=O)/C=C\[C@@H](N)O: 0
CN(C)C(=O)/C=C\CO: 14
COC(C)(CC#N)OC: 33
CCC(C#N)(OC)OC: 59